Geometry (computed, isolated molecules, Å, at the energy minimum):

33
C15H17N
C 0.632 -3.721 -0.448
H -1.033 3.465 0.977
C 2.016 -3.655 -0.545
H -1.013 1.185 -1.942
H 3.720 -2.331 -0.631
C -0.698 2.428 1.023
H 0.965 0.466 1.273
C -0.238 -0.128 -0.355
H -1.227 -0.339 1.541
H 2.591 -4.567 -0.607
H -0.450 2.222 2.067
C 2.176 0.183 -0.428
H -2.225 1.823 -0.363
C 0.559 2.218 0.170
C 0.452 -1.471 -0.368
H -2.297 -0.570 0.168
H 1.374 2.821 0.574
C -0.581 0.194 -1.819
H -4.679 1.919 3.040
C -3.882 1.807 2.349
C -2.983 1.678 1.556
C 0.900 0.744 0.213
H 3.072 0.403 0.151
H 0.304 0.135 -2.454
H -1.300 -0.541 -2.181
H 2.328 0.574 -1.438
H 0.394 2.550 -0.857
C -1.461 0.023 0.537
N -0.166 -2.644 -0.367
C 1.840 -1.289 -0.464
C 2.644 -2.409 -0.558
C -1.869 1.509 0.622
H 0.133 -4.682 -0.434
SMILES: C#C[C@H]1CC[C@@H]2Cc3cccnc3[C@@]2(C)C1